Calculated effects of one substituent (isolated molecules, 298.15 K, ±2 kJ/mol)

Bond dissociation enthalpy

substituent: molecule; product; bond dissociation enthalpy (kJ/mol)
vinyl: C=CCOC(=O)NCC(C)C; C=C[CH]OC(=O)NCC(C)C + [H]; 345.3
formyl: CC(C)CNC(=O)OCC=O; CC(C)CNC(=O)O[CH]C=O + [H]; 366.6
acetyl: CC(=O)COC(=O)NCC(C)C; CC(=O)[CH]OC(=O)NCC(C)C + [H]; 374.9
methoxycarbonyl: COC(=O)COC(=O)NCC(C)C; COC(=O)[CH]OC(=O)NCC(C)C + [H]; 382.7
carboxy: CC(C)CNC(=O)OCC(=O)O; CC(C)CNC(=O)O[CH]C(=O)O + [H]; 384.8
methyl: CCOC(=O)NCC(C)C; C[CH]OC(=O)NCC(C)C + [H]; 408.3
aminomethyl: CC(C)CNC(=O)OCCN; CC(C)CNC(=O)O[CH]CN + [H]; 409.5
hydroxy: CC(C)CNC(=O)OCO; CC(C)CNC(=O)O[CH]O + [H]; 409.6
benzyl: CC(C)CNC(=O)OCCc1ccccc1; CC(C)CNC(=O)O[CH]Cc1ccccc1 + [H]; 410.5
amino: CC(C)CNC(=O)OCN; CC(C)CNC(=O)O[CH]N + [H]; 413.2
trifluoromethyl: CC(C)CNC(=O)OCC(F)(F)F; CC(C)CNC(=O)O[CH]C(F)(F)F + [H]; 415.0
nitro: CC(C)CNC(=O)OC[N+](=O)[O-]; CC(C)CNC(=O)O[CH][N+](=O)[O-] + [H]; 415.4

tert-butyl: CC(C)(C)c1cccc(C(=O)OCC2CC2)c1; CC(C)(C)c1[c]ccc(C(=O)OCC2CC2)c1 + [H]; 466.1
carbamoyl: NC(=O)c1cccc(C(=O)OCC2CC2)c1; NC(=O)c1[c]ccc(C(=O)OCC2CC2)c1 + [H]; 466.9
vinyl: C=Cc1cccc(C(=O)OCC2CC2)c1; C=Cc1[c]ccc(C(=O)OCC2CC2)c1 + [H]; 469.4
acetyl: CC(=O)c1cccc(C(=O)OCC2CC2)c1; CC(=O)c1[c]ccc(C(=O)OCC2CC2)c1 + [H]; 470.5
methyl: Cc1cccc(C(=O)OCC2CC2)c1; Cc1[c]ccc(C(=O)OCC2CC2)c1 + [H]; 471.0
H: O=C(OCC1CC1)c1ccccc1; O=C(OCC1CC1)c1cc[c]cc1 + [H]; 471.7
amino: Nc1cccc(C(=O)OCC2CC2)c1; Nc1[c]ccc(C(=O)OCC2CC2)c1 + [H]; 473.8
mercapto: O=C(OCC1CC1)c1cccc(S)c1; O=C(OCC1CC1)c1cc[c]c(S)c1 + [H]; 474.6
hydroxymethyl: O=C(OCC1CC1)c1cccc(CO)c1; O=C(OCC1CC1)c1cc[c]c(CO)c1 + [H]; 474.7
formyl: O=Cc1cccc(C(=O)OCC2CC2)c1; O=Cc1[c]ccc(C(=O)OCC2CC2)c1 + [H]; 476.0
carboxy: O=C(O)c1cccc(C(=O)OCC2CC2)c1; O=C(O)c1[c]ccc(C(=O)OCC2CC2)c1 + [H]; 477.2
nitro: O=C(OCC1CC1)c1cccc([N+](=O)[O-])c1; O=C(OCC1CC1)c1cc[c]c([N+](=O)[O-])c1 + [H]; 484.0

Proton affinity

substituent: molecule; product; proton affinity (kJ/mol)
H: C#CCC(O)CC(C)=O; C#CCC(O)CC(C)=[OH+]; 826.7
ethynyl: C#CCC(=O)CC(O)CC#C; C#CCC(=[OH+])CC(O)CC#C; 860.5
acetoxy: C#CCC(O)CC(=O)COC(C)=O; C#CCC(O)CC(=[OH+])COC(C)=O; 870.6
methyl: C#CCC(O)CC(=O)CC; C#CCC(O)CC(=[OH+])CC; 871.2
2-thienyl: C#CCC(O)CC(=O)Cc1cccs1; C#CCC(O)CC(=[OH+])Cc1cccs1; 884.5
2-oxopropyl: C#CCC(O)CC(=O)CCC(C)=O; C#CCC(O)CC(=[OH+])CCC(C)=O; 900.4